# Tautomeric equilibria, calculated (isolated molecules, 298.15 K, ±0.014 to 0.03 eV)

tautomer A: tautomer B; ΔH (A to B) (eV); ΔG (A to B) (eV); B at equilibrium (%)
- C[Si](C)(C)CSC(=O)CC(=O)O: C[Si](C)(C)CSC(O)=CC(=O)O; 0.244; 0.239; <1
- C[Si](C)(C)CSC(=O)CC(=O)O: C[Si](C)(C)CSC(=O)C=C(O)O; 0.305; 0.329; <1
- O=[N+]([O-])c1c[nH]c2cc(C3CC3)ccc12: O=[N+]([O-])C1C=Nc2cc(C3CC3)ccc21; 0.644; 0.632; <1
- O=[N+]([O-])c1c[nH]c2cc(C3CC3)ccc12: [O-][N+](O)=C1C=Nc2cc(C3CC3)ccc21; 0.691; 0.684; <1
- CNC(=O)c1nnc(C=O)nc1C#N: CN=C(O)c1nnc(C=O)nc1C#N; 0.522; 0.539; <1
- CC(=O)OCCc1cccc(S(C)(=O)=O)c1: C=C(O)OCCc1cccc(S(C)(=O)=O)c1; 1.133; 1.158; <1
- CSC1CCC1=O: CSC1=C(O)CC1; 0.486; 0.477; <1
- CSC1CCC1=O: CSC1CC=C1O; 0.592; 0.601; <1
- CC(=O)NC=NOC(=O)Cc1ccco1: C=C(O)NC=NOC(O)=Cc1ccco1; 1.694; 1.721; <1
- CC(=O)NC=NOC(=O)Cc1ccco1: C=C(O)N=CNOC(=O)Cc1ccco1; 1.299; 1.342; <1
- CC(=O)NC=NOC(=O)Cc1ccco1: CC(O)=NC=NOC(O)=Cc1ccco1; 1.257; 1.321; <1
- CC(=O)NC=NOC(=O)Cc1ccco1: CC(=O)NC=NOC(O)=Cc1ccco1; 0.703; 0.703; <1